## Calculated electron affinities of radicals (isolated molecules, 298.15 K, ±1.9 kJ/mol)

radical,anion,electron affinity (kJ/mol)
C=C[C](N=C=O)S(C)=O,C=C[C-](N=C=O)S(C)=O,181.3
CSSC[CH]C(=O)O,CSSC[CH-]C(=O)O,210.0
CC#CCP[S],CC#CCP[S-],221.4
[NH]C(=O)c1nnsn1,[NH-]C(=O)c1nnsn1,335.3
CSSCCC([O])=O,CSSCCC(=O)[O-],358.2